Isomers (calculated, gas phase, 298.15 K, from a machine-learned potential, ±1 kJ/mol)

**C10H14N4**

isomer,relative enthalpy (kJ/mol)
C(=C\N1CCCNC1)/c1cccnn1,0
C(=C/N1CCCNC1)/c1cccnn1,23

**C11H14O2Si**

isomer,relative enthalpy (kJ/mol)
O=C1[C@@H]([SiH3])CC[C@H]1Oc1ccccc1,0
O=C1[C@@H](Oc2ccccc2)CC[C@@H]1[SiH3],2